**Geometry and vibrations (computed, isolated molecules, Å, at the energy minimum)**

**O=C(O)[C@@H]1C(=O)OC[C@H]1Cl, C5H5ClO4**

15
C5H5ClO4
H 0.013 2.078 1.523
O -1.043 1.740 -0.225
H 0.707 2.777 0.038
C -1.331 0.424 -0.364
Cl 2.164 0.313 1.492
O -2.328 0.023 -0.875
O -0.606 -2.683 -0.148
H -0.429 -3.415 -0.753
C 0.084 -1.630 -0.598
C -0.183 -0.400 0.230
C 0.204 1.915 0.463
C 0.947 0.605 0.240
O 0.818 -1.655 -1.548
H 1.458 0.590 -0.719
H -0.474 -0.683 1.243

Harmonic vibrations (cm^-1): 52, 68, 121, 179, 204, 219, 364, 413, 473, 507, 590, 619, 661, 697, 746, 856, 912, 949, 1010, 1072, 1091, 1149, 1151, 1189, 1218, 1241, 1274, 1316, 1347, 1399, 1439, 1530, 1822, 1866, 3076, 3086, 3124, 3160, 3767
Zero-point energy: 65.7 kcal/mol
Entropy at 298.15 K (vibrations below 60 cm^-1 counted as 60): 400.3 J/(mol K)
Rotational constants (GHz): 1.404, 1.076, 0.694

**O=S(=O)(c1nccs1)C1CNC1, C6H8N2O2S2**

20
C6H8N2O2S2
H -2.059 -1.751 2.217
H 0.477 -2.958 2.235
C 0.749 -1.065 1.353
S -0.970 -0.457 -0.804
H 1.282 -1.527 0.522
C -0.058 0.987 -1.262
H 2.668 2.622 -1.423
H -0.987 0.339 1.394
N 0.095 -2.023 2.277
O -0.399 -1.592 -1.459
C -1.196 -1.871 1.568
C 0.654 3.110 -2.085
C 1.632 2.341 -1.518
H 1.384 -0.329 1.839
H 0.750 4.088 -2.525
S -0.848 2.304 -2.025
C -0.648 -0.580 0.924
O -2.350 -0.121 -1.002
H -1.396 -2.642 0.821
N 1.219 1.124 -1.048

Harmonic vibrations (cm^-1): 28, 54, 77, 102, 150, 192, 242, 274, 323, 331, 412, 508, 532, 603, 618, 650, 664, 743, 755, 778, 889, 895, 904, 913, 976, 994, 1036, 1052, 1079, 1092, 1108, 1134, 1174, 1202, 1215, 1244, 1287, 1297, 1353, 1362, 1384, 1387, 1414, 1506, 1515, 1527, 3050, 3066, 3120, 3128, 3136, 3235, 3261, 3543
Zero-point energy: 92.2 kcal/mol
Entropy at 298.15 K (vibrations below 60 cm^-1 counted as 60): 443.9 J/(mol K)
Rotational constants (GHz): 1.545, 0.525, 0.447

**N[C@@H]1CC[C@@H]2[C@@H](CC[C@H]2F)[C@H]1[C@H](NC1CCC1)C(F)(F)F, C15H24F4N2**

45
C15H24F4N2
H 4.110 0.497 0.554
C -0.260 -1.017 0.766
C 2.059 -2.018 1.049
C -1.069 1.029 2.039
H 4.228 -2.232 0.794
H -3.072 1.518 -0.502
F -2.145 1.808 2.225
H -2.598 3.709 0.612
C -1.199 0.202 0.761
H -0.607 -1.649 1.589
C 1.809 -2.881 -0.186
H -0.074 -3.713 0.471
H 3.861 -0.536 -0.842
H 0.165 -3.758 -1.272
H -0.159 1.396 -0.532
C -2.117 2.479 -2.206
F -0.004 1.844 2.016
N -1.078 0.983 -0.451
H -2.218 -0.190 0.798
C -0.452 -1.848 -0.507
H -3.695 3.889 -1.643
N -1.874 -2.138 -0.699
H 2.361 -3.818 -0.094
C 1.986 0.177 0.043
F -0.960 0.261 3.130
H 1.619 0.046 -0.975
C 0.323 -3.150 -0.378
H 2.196 -2.376 -1.077
H -0.044 -1.289 -1.356
H -2.214 4.738 -2.121
C -2.607 3.836 -1.659
H 1.865 -2.605 1.949
C -2.104 1.953 -0.759
H -2.722 1.950 -2.940
H -1.093 2.557 -2.575
H 1.872 1.229 0.300
C -2.045 3.430 -0.280
H -1.976 -2.895 -1.364
H -1.006 3.744 -0.172
H 1.318 -0.283 2.023
H -2.327 -1.334 -1.116
C 1.223 -0.728 1.032
C 3.463 -0.271 0.136
C 3.479 -1.486 1.061
F 3.787 -1.061 2.357

Harmonic vibrations (cm^-1): 29, 41, 55, 68, 80, 91, 106, 124, 138, 162, 188, 199, 222, 242, 262, 274, 290, 297, 319, 326, 394, 408, 430, 433, 473, 489, 512, 536, 584, 602, 614, 645, 680, 729, 735, 771, 787, 790, 803, 816, 862, 890, 905, 909, 913, 915, 934, 936, 945, 974, 999, 1010, 1015, 1018, 1044, 1056, 1062, 1084, 1098, 1114, 1121, 1133, 1145, 1157, 1177, 1195, 1198, 1203, 1215, 1220, 1233, 1248, 1251, 1256, 1264, 1267, 1274, 1280, 1286, 1290, 1301, 1310, 1319, 1324, 1338, 1344, 1355, 1366, 1375, 1378, 1388, 1399, 1412, 1414, 1423, 1430, 1480, 1483, 1492, 1494, 1502, 1516, 1520, 1529, 1658, 3002, 3020, 3021, 3034, 3050, 3052, 3056, 3059, 3061, 3064, 3067, 3069, 3071, 3073, 3079, 3085, 3103, 3117, 3127, 3132, 3143, 3488, 3547, 3570
Zero-point energy: 243.7 kcal/mol
Entropy at 298.15 K (vibrations below 60 cm^-1 counted as 60): 603.1 J/(mol K)
Rotational constants (GHz): 0.452, 0.207, 0.190

**O=C[C@@H](/C=C/Br)c1cccs1, C8H7BrOS**

18
C8H7BrOS
H 0.055 -0.396 -3.510
H -0.098 1.424 2.658
H 0.949 0.929 -1.414
H 0.358 -1.005 1.896
H 2.600 -0.587 0.902
C 0.411 -0.007 -1.359
C 0.449 -0.151 1.210
O 2.351 1.288 1.594
C -0.411 0.970 1.727
H -1.198 -2.588 -2.785
C -0.734 -1.863 -2.139
C 0.113 -0.625 -0.174
Br -2.568 2.785 1.804
C -0.076 -0.717 -2.489
C -1.503 1.399 1.108
C 1.926 0.218 1.243
H -1.866 1.005 0.171
S -0.760 -2.079 -0.443

Harmonic vibrations (cm^-1): 28, 56, 66, 77, 130, 176, 223, 237, 278, 337, 421, 532, 575, 615, 689, 712, 715, 762, 779, 813, 852, 869, 921, 936, 958, 996, 1063, 1083, 1098, 1144, 1222, 1269, 1285, 1314, 1337, 1394, 1414, 1473, 1572, 1672, 1780, 2944, 2994, 3190, 3206, 3220, 3227, 3257
Zero-point energy: 79.9 kcal/mol
Entropy at 298.15 K (vibrations below 60 cm^-1 counted as 60): 455.3 J/(mol K)
Rotational constants (GHz): 0.977, 0.357, 0.295